# Computed bond dissociation enthalpies (gas phase, 298.15 K, some bonds left out, ±0.5 kcal/mol)

## CC(C)c1nncs1

bond  radicals formed         bond dissociation enthalpy (kcal/mol)
C-H   CC(C)c1nn[c]s1 + [H]    113.3
C-C   C[CH]C + [c]1nncs1      105.6
C-H   [CH2]C(C)c1nncs1 + [H]  102.0
C-H   C[C](C)c1nncs1 + [H]    85.0
C-C   [CH3] + C[CH]c1nncs1    77.6

## CC(C)c1nnon1

bond  radicals formed         bond dissociation enthalpy (kcal/mol)
C-C   C[CH]C + [c]1nnon1      115.6
C-H   [CH2]C(C)c1nnon1 + [H]  103.1
C-C   [CH3] + C[CH]c1nnon1    79.8

## CC(C)c1nnsc1S

bond  radicals formed          bond dissociation enthalpy (kcal/mol)
C-C   C[CH]C + Sc1[c]nns1      108.1
C-H   [CH2]C(C)c1nnsc1S + [H]  102.7
C-S   CC(C)c1[c]snn1 + [SH]    91.8
C-H   C[C](C)c1nnsc1S + [H]    89.3
C-C   [CH3] + C[CH]c1nnsc1S    77.7
S-H   CC(C)c1nnsc1[S] + [H]    77.7

## CC(C)c1nsnc1F

bond  radicals formed          bond dissociation enthalpy (kcal/mol)
C-F   CC(C)c1[c]nsn1 + [F]     125.2
C-C   C[CH]C + Fc1[c]nsn1      105.7
C-H   [CH2]C(C)c1nsnc1F + [H]  102.4
C-C   [CH3] + C[CH]c1nsnc1F    78.6

## CC(C)c1occc1N

bond  radicals formed          bond dissociation enthalpy (kcal/mol)
C-H   CC(C)c1oc[c]c1N + [H]    119.8
C-H   CC(C)c1o[c]cc1N + [H]    119.1
C-C   C[CH]C + Nc1[c]occ1      108.6
C-N   CC(C)c1[c]cco1 + [NH2]   106.3
C-H   [CH2]C(C)c1occc1N + [H]  101.6
N-H   CC(C)c1occc1[NH] + [H]   84.8
C-H   C[C](C)c1occc1N + [H]    82.3
C-C   [CH3] + C[CH]c1occc1N    71.1

## CC(C)c1scnc1S

bond  radicals formed          bond dissociation enthalpy (kcal/mol)
C-C   C[CH]C + Sc1[c]scn1      109.0
C-H   [CH2]C(C)c1scnc1S + [H]  101.7
C-S   CC(C)c1[c]ncs1 + [SH]    90.0
C-H   C[C](C)c1scnc1S + [H]    84.5
S-H   CC(C)c1scnc1[S] + [H]    79.1
C-C   [CH3] + C[CH]c1scnc1S    73.3

## CC(C)n1ccc(S)c1

bond  radicals formed            bond dissociation enthalpy (kcal/mol)
C-H   CC(C)n1[c]c(S)cc1 + [H]    120.2
C-H   CC(C)n1c[c]c(S)c1 + [H]    120.0
C-H   CC(C)n1[c]cc(S)c1 + [H]    118.9
C-H   [CH2]C(C)n1ccc(S)c1 + [H]  102.3
C-S   CC(C)n1c[c]cc1 + [SH]      94.3
C-H   C[C](C)n1ccc(S)c1 + [H]    92.0
C-C   [CH3] + C[CH]n1ccc(S)c1    82.8
C-N   C[CH]C + SC1=C[N]C=C1      76.8
S-H   CC(C)n1ccc([S])c1 + [H]    75.5

## CC(C)n1ccnn1

bond  radicals formed         bond dissociation enthalpy (kcal/mol)
C-H   CC(C)n1[c]cnn1 + [H]    120.6
C-H   CC(C)n1c[c]nn1 + [H]    119.2
C-H   [CH2]C(C)n1ccnn1 + [H]  102.4
C-N   C[CH]C + C1=CN=N[N]1    96.2
C-H   C[C](C)n1ccnn1 + [H]    92.4
C-C   [CH3] + C[CH]n1ccnn1    84.2